# Torsional energies of C/N=C/C=C/N (computed, gas phase, the rest relaxed at each angle, atoms numbered as in the SMILES, hydrogens last, machine-learned potential, ±0.1 kcal/mol)

N2-C3-C4-C5 angle (degrees),torsional energy (kcal/mol)
0,2.1
30,2.9
60,5.8
90,8.8
120,6.6
150,1.9
180,0.0
210,1.9
240,6.6
270,8.8
300,5.8
330,2.9